Isomers, computed (isolated molecules, 298.15 K, from a machine-learned potential, ±0.3 kcal/mol)

C14H26N6O3:

isomer: relative enthalpy (kcal/mol)
CCOCO[C@H]1COCCCC[C@@H]1/N=C/CN(C)c1nnn[nH]1: 0.8
CCOCO[C@H]1COCCCC[C@@H]1/N=C\CN(C)c1nnn[nH]1: 8.4
CCOCO[C@H]1COCCCC[C@H]1/N=C\CN(C)c1nnn[nH]1: 8.5
CCOCO[C@H]1COCCCC[C@H]1/N=C/CN(C)c1nnn[nH]1: 0.0

C12H21F3N2O3SSi:

CS[C@H]1[C@H]2[C@H](C(=O)O)CO[C@@]2(N)N([Si](C)(C)C)[C@H]1C(F)(F)F: 0.0
CS[C@H]1[C@H]2[C@@H](C(=O)O)CO[C@]2(N)N([Si](C)(C)C)[C@H]1C(F)(F)F: 16.7
CS[C@H]1[C@H]2[C@H](C(=O)O)CO[C@]2(N)N([Si](C)(C)C)[C@@H]1C(F)(F)F: 12.5
CS[C@H]1[C@H]2[C@@H](C(=O)O)CO[C@]2(N)N([Si](C)(C)C)[C@@H]1C(F)(F)F: 13.2

C8H11NO4:

O=C(/C=C(/O)C1CCC1)C[N+](=O)[O-]: 9.9
O=C(/C=C(\O)C1CCC1)C[N+](=O)[O-]: 0.0

C9H22Si2:

C[Si](C)(C)/C=C\C[Si](C)(C)C: 1.8
C[Si](C)(C)/C=C/C[Si](C)(C)C: 0.0